Enthalpies of homolysis of CC(C)(C#N)CCl, calculated (gas phase, 298.15 K, ±0.019 eV)

bond: radicals formed, enthalpy of homolysis (eV)
C-C: C[C](C)CCl + [C]#N, 4.950
C-H: [CH2]C(C)(C#N)CCl + [H] (hydrogen atom), 4.506
C-H: CC(C)(C#N)[CH]Cl + [H] (hydrogen atom), 4.287
C-Cl: [CH2]C(C)(C)C#N + [Cl] (chlorine atom), 3.690
C-C: [CH3] (methyl radical) + C[C](C#N)CCl, 3.503
C-C: C[C](C)C#N + [CH2]Cl, 3.345